## Enthalpies of homolysis (calculated, gas phase, 298.15 K, ±0.019 eV)

### C=C(C)C(C)C=O

| bond | radicals formed | enthalpy of homolysis (eV) |
| --- | --- | --- |
| C-C | C=C(C)[CH]C + formyl radical ([CH]=O) | 3.012 |
| C-C | C=C(C)[CH]C=O + methyl radical ([CH3]) | 3.086 |
| C-H | C=C(C)[C](C)C=O + hydrogen atom ([H]) | 3.438 |
| C-C | C=[C]C + C[CH]C=O | 3.787 |
| C-H | [CH2]C(=C)C(C)C=O + hydrogen atom ([H]) | 3.837 |
| C-H | C=C(C)C(C)[C]=O + hydrogen atom ([H]) | 3.882 |
| C-C | C=[C]C(C)C=O + methyl radical ([CH3]) | 4.331 |
| C-H | [CH2]C(C=O)C(=C)C + hydrogen atom ([H]) | 4.418 |
| C-H | [CH]=C(C)C(C)C=O + hydrogen atom ([H]) | 4.857 |

### CC(C)CC(F)C(F)F

| bond | radicals formed | enthalpy of homolysis (eV) |
| --- | --- | --- |
| C-C | methyl radical ([CH3]) + C[CH]CC(F)C(F)F | 3.831 |
| C-C | isopropyl radical (C[CH]C) + [CH2]C(F)C(F)F | 3.863 |
| C-C | CC(C)C[CH]F + F[CH]F | 4.061 |
| C-C | [CH2]C(C)C + F[CH]C(F)F | 4.061 |
| C-H | C[C](C)CC(F)C(F)F + hydrogen atom ([H]) | 4.201 |
| C-H | CC(C)C[C](F)C(F)F + hydrogen atom ([H]) | 4.288 |
| C-H | CC(C)[CH]C(F)C(F)F + hydrogen atom ([H]) | 4.368 |
| C-H | [CH2]C(C)CC(F)C(F)F + hydrogen atom ([H]) | 4.411 |
| C-H | CC(C)CC(F)[C](F)F + hydrogen atom ([H]) | 4.418 |
| C-F | CC(C)C[CH]C(F)F + fluorine atom ([F]) | 4.882 |
| C-F | CC(C)CC(F)[CH]F + fluorine atom ([F]) | 5.185 |

### NCc1nc(F)co1

| bond | radicals formed | enthalpy of homolysis (eV) |
| --- | --- | --- |
| C-N | amino radical ([NH2]) + [CH2]c1nc(F)co1 | 3.140 |
| C-H | N[CH]c1nc(F)co1 + hydrogen atom ([H]) | 3.389 |
| N-H | [NH]Cc1nc(F)co1 + hydrogen atom ([H]) | 4.391 |
| C-C | [CH2]N + Fc1co[c]n1 | 4.600 |
| C-H | NCc1nc(F)[c]o1 + hydrogen atom ([H]) | 5.346 |
| C-F | NCc1n[c]co1 + fluorine atom ([F]) | 5.608 |

### C=CC1=CC1C=O

| bond | radicals formed | enthalpy of homolysis (eV) |
| --- | --- | --- |
| C-C | C=CC1=C[CH]1 + formyl radical ([CH]=O) | 3.718 |
| C-H | C=CC1=C[C]1C=O + hydrogen atom ([H]) | 3.895 |
| C-H | C=CC1=CC1[C]=O + hydrogen atom ([H]) | 3.910 |
| C-H | C=[C]C1=CC1C=O + hydrogen atom ([H]) | 4.689 |
| C-H | C=CC1=[C]C1C=O + hydrogen atom ([H]) | 4.759 |
| C-H | [CH]=CC1=CC1C=O + hydrogen atom ([H]) | 4.908 |
| C-C | vinyl radical ([CH]=C) + O=CC1[C]=C1 | 5.092 |

### COCC(C)CS

| bond | radicals formed | enthalpy of homolysis (eV) |
| --- | --- | --- |
| C-S | [CH2]C(C)COC + sulfanyl radical ([SH]) | 3.268 |
| C-C | C[CH]COC + [CH2]S | 3.625 |
| C-O | methyl radical ([CH3]) + CC(C[O])CS | 3.631 |
| C-C | [CH2]OC + C[CH]CS | 3.675 |
| S-H | COCC(C)C[S] + hydrogen atom ([H]) | 3.751 |
| C-O | methoxy radical (C[O]) + [CH2]C(C)CS | 3.765 |
| C-C | COC[CH]CS + methyl radical ([CH3]) | 3.835 |
| C-H | COCC(C)[CH]S + hydrogen atom ([H]) | 4.083 |
| C-H | CO[CH]C(C)CS + hydrogen atom ([H]) | 4.139 |
| C-H | COC[C](C)CS + hydrogen atom ([H]) | 4.162 |
| C-H | [CH2]OCC(C)CS + hydrogen atom ([H]) | 4.173 |
| C-H | [CH2]C(CS)COC + hydrogen atom ([H]) | 4.420 |

### CC(C)C=CC#N

| bond | radicals formed | enthalpy of homolysis (eV) |
| --- | --- | --- |
| C-C | methyl radical ([CH3]) + C[CH]C=CC#N | 3.094 |
| C-H | C[C](C)C=CC#N + hydrogen atom ([H]) | 3.471 |
| C-H | [CH2]C(C)C=CC#N + hydrogen atom ([H]) | 4.428 |
| C-C | isopropyl radical (C[CH]C) + [CH]=CC#N | 4.486 |
| C-H | CC(C)C=[C]C#N + hydrogen atom ([H]) | 4.632 |
| C-H | CC(C)[C]=CC#N + hydrogen atom ([H]) | 4.772 |
| C-C | [CH]=CC(C)C + [C]#N | 5.789 |

### NCc1cscc1S

| bond | radicals formed | enthalpy of homolysis (eV) |
| --- | --- | --- |
| C-N | amino radical ([NH2]) + [CH2]c1cscc1S | 3.267 |
| S-H | NCc1cscc1[S] + hydrogen atom ([H]) | 3.426 |
| C-H | N[CH]c1cscc1S + hydrogen atom ([H]) | 3.658 |
| C-S | NCc1[c]csc1 + sulfanyl radical ([SH]) | 3.997 |
| N-H | [NH]Cc1cscc1S + hydrogen atom ([H]) | 4.392 |
| C-C | [CH2]N + Sc1[c]csc1 | 4.398 |
| C-H | NCc1[c]scc1S + hydrogen atom ([H]) | 5.087 |
| C-H | NCc1cs[c]c1S + hydrogen atom ([H]) | 5.137 |

### NCn1cnnn1

| bond | radicals formed | enthalpy of homolysis (eV) |
| --- | --- | --- |
| C-N | amino radical ([NH2]) + [CH2]n1cnnn1 | 3.681 |
| C-H | N[CH]n1cnnn1 + hydrogen atom ([H]) | 3.943 |
| C-N | [CH2]N + C1=NN=N[N]1 | 4.119 |
| N-H | [NH]Cn1cnnn1 + hydrogen atom ([H]) | 4.471 |
| C-H | NCn1[c]nnn1 + hydrogen atom ([H]) | 5.235 |